Calculated bonds broken and formed (isolated molecules, 298.15 K, bond dissociation enthalpies in kcal/mol, ±0.5 kcal/mol)

NCC1CCCCC1 (aminomethylcyclohexane) + N (ammonia) → NCC1CCCCC1N + [H][H] (hydrogen): ΔH 15.4 kcal/mol
  broken: C-H in NCC1CCCCC1 (aminomethylcyclohexane) 99.1, N-H in N (ammonia) 107.2
  formed: C-N in NCC1CCCCC1N 86.8, H-H in [H][H] (hydrogen) 104.1